Geometry, calculated (isolated molecules, Å, at the energy minimum):

23
C6H11NO3S2
H 0.22 1.85 -2.17
H 1.57 -0.82 -0.10
C -0.20 -0.89 -1.12
C -0.83 -1.61 0.06
H -0.06 -2.03 0.70
O -0.85 -0.51 -2.07
C -1.70 -0.64 0.85
O 0.54 -0.33 2.28
S 1.51 1.93 -1.83
H 1.31 2.07 2.75
H -0.31 2.70 2.37
H 1.50 -0.18 -2.97
C 0.50 2.07 2.03
C 0.01 0.67 1.84
H 0.85 2.44 1.07
S -1.82 -3.01 -0.51
H -2.60 -0.41 0.29
N 1.14 -0.67 -1.00
O -1.09 0.64 1.07
H 2.88 0.01 -1.87
C 1.81 0.14 -1.98
H -2.40 -2.33 -1.51
H -1.97 -1.09 1.81
SMILES: CC(=O)OC[C@@H](S)C(=O)NCS